# Reaction enthalpies from bond strengths, calculated (isolated molecules, 298.15 K, bond dissociation enthalpies in kJ/mol, ±2 kJ/mol)

CC(=O)CN[N+](=O)[O-] + Br -> CC(=O)CBr + N[N+](=O)[O-]
Broken: C-N in CC(=O)CN[N+](=O)[O-] 356.1, Br-H in Br 364.7
Formed: C-Br in CC(=O)CBr 261.6, N-H in N[N+](=O)[O-] 443.7
ΔH = 720.8 - 705.3 = 15.5 kJ/mol

C=CC(C)C + ClCl -> Cl + CC(C)C=CCl
Broken: H-C in C=CC(C)C 464.3, Cl-Cl in ClCl 242.0
Formed: H-Cl in Cl 431.1, C-Cl in CC(C)C=CCl 399.3
ΔH = 706.3 - 830.4 = -124.1 kJ/mol

C#CCCOC=CCl + S -> SC=CCl + C#CCCO
Broken: C-O in C#CCCOC=CCl 414.3, S-H in S 380.5
Formed: C-S in SC=CCl 371.1, O-H in C#CCCO 443.3
ΔH = 794.8 - 814.4 = -19.6 kJ/mol